## Computed bond dissociation enthalpies (gas phase, 298.15 K, some bonds left out, machine-learned potential, ±2 kJ/mol)

### ClCC1C=CCC=C1

| bond | radicals formed | bond dissociation enthalpy (kJ/mol) |
| --- | --- | --- |
| C-Cl | [Cl] (chlorine atom) + [CH2]C1C=CCC=C1 | 359.0 |
| C-C | [CH2]Cl + [CH]1C=CCC=C1 | 268.1 |
| C-H | Cl[CH]C1C=CCC=C1 + [H] (hydrogen atom) | 409.9 |
| C-H | ClC[C]1C=CCC=C1 + [H] (hydrogen atom) | 311.7 |
| C-H | ClCC1[C]=CCC=C1 + [H] (hydrogen atom) | 460.5 |
| C-H | ClCC1C=[C]CC=C1 + [H] (hydrogen atom) | 459.3 |
| C-H | ClCC1C=C[CH]C=C1 + [H] (hydrogen atom) | 317.9 |

### Clc1ccc(C2C=CC(c3ccco3)C=C2)cc1

| bond | radicals formed | bond dissociation enthalpy (kJ/mol) |
| --- | --- | --- |
| C-Cl | [Cl] (chlorine atom) + [c]1ccc(C2C=CC(c3ccco3)C=C2)cc1 | 406.9 |
| C-C | Clc1cc[c]cc1 + [CH]1C=CC(c2ccco2)C=C1 | 337.3 |
| C-C | Clc1ccc(C2C=C[CH]C=C2)cc1 + [c]1ccco1 | 366.6 |
| C-H | Clc1[c]cc(C2C=CC(c3ccco3)C=C2)cc1 + [H] (hydrogen atom) | 477.0 |
| C-H | Clc1c[c]c(C2C=CC(c3ccco3)C=C2)cc1 + [H] (hydrogen atom) | 471.5 |
| C-H | Clc1ccc([C]2C=CC(c3ccco3)C=C2)cc1 + [H] (hydrogen atom) | 300.3 |
| C-H | Clc1ccc(C2[C]=CC(c3ccco3)C=C2)cc1 + [H] (hydrogen atom) | 461.6 |
| C-H | Clc1ccc(C2C=[C]C(c3ccco3)C=C2)cc1 + [H] (hydrogen atom) | 462.3 |
| C-H | Clc1ccc(C2C=C[C](c3ccco3)C=C2)cc1 + [H] (hydrogen atom) | 281.3 |
| C-H | Clc1ccc(C2C=CC(c3[c]cco3)C=C2)cc1 + [H] (hydrogen atom) | 502.0 |
| C-H | Clc1ccc(C2C=CC(c3c[c]co3)C=C2)cc1 + [H] (hydrogen atom) | 501.1 |
| C-H | Clc1ccc(C2C=CC(c3cc[c]o3)C=C2)cc1 + [H] (hydrogen atom) | 500.8 |

### Clc1ccc(C2C=CCC=C2)cc1

| bond | radicals formed | bond dissociation enthalpy (kJ/mol) |
| --- | --- | --- |
| C-Cl | [Cl] (chlorine atom) + [c]1ccc(C2C=CCC=C2)cc1 | 406.7 |
| C-C | Clc1cc[c]cc1 + [CH]1C=CCC=C1 | 330.8 |
| C-H | Clc1[c]cc(C2C=CCC=C2)cc1 + [H] (hydrogen atom) | 477.5 |
| C-H | Clc1c[c]c(C2C=CCC=C2)cc1 + [H] (hydrogen atom) | 471.9 |
| C-H | Clc1ccc([C]2C=CCC=C2)cc1 + [H] (hydrogen atom) | 294.1 |
| C-H | Clc1ccc(C2[C]=CCC=C2)cc1 + [H] (hydrogen atom) | 462.2 |
| C-H | Clc1ccc(C2C=[C]CC=C2)cc1 + [H] (hydrogen atom) | 459.3 |
| C-H | Clc1ccc(C2C=C[CH]C=C2)cc1 + [H] (hydrogen atom) | 318.0 |

### FC(F)(F)C1C=CC(Br)C=C1

| bond | radicals formed | bond dissociation enthalpy (kJ/mol) |
| --- | --- | --- |
| C-F | [F] (fluorine atom) + F[C](F)C1C=CC(Br)C=C1 | 534.6 |
| C-Br | FC(F)(F)C1C=C[CH]C=C1 + [Br] (bromine atom) | 198.8 |
| C-H | FC(F)(F)C1[C]=CC(Br)C=C1 + [H] (hydrogen atom) | 468.1 |
| C-H | FC(F)(F)C1C=[C]C(Br)C=C1 + [H] (hydrogen atom) | 469.5 |
| C-H | FC(F)(F)C1C=C[C](Br)C=C1 + [H] (hydrogen atom) | 325.1 |

### FC(F)(F)C1C=CC([SiH3])C=C1

| bond | radicals formed | bond dissociation enthalpy (kJ/mol) |
| --- | --- | --- |
| C-F | [F] (fluorine atom) + F[C](F)C1C=CC([SiH3])C=C1 | 536.8 |
| C-C | F[C](F)F + [SiH3]C1C=C[CH]C=C1 | 312.6 |
| C-Si | FC(F)(F)C1C=C[CH]C=C1 + [SiH3] | 261.6 |
| C-H | FC(F)(F)[C]1C=CC([SiH3])C=C1 + [H] (hydrogen atom) | 316.2 |
| C-H | FC(F)(F)C1[C]=CC([SiH3])C=C1 + [H] (hydrogen atom) | 466.5 |
| C-H | FC(F)(F)C1C=[C]C([SiH3])C=C1 + [H] (hydrogen atom) | 461.4 |
| C-H | FC(F)(F)C1C=C[C]([SiH3])C=C1 + [H] (hydrogen atom) | 320.5 |
| Si-H | FC(F)(F)C1C=CC([SiH2])C=C1 + [H] (hydrogen atom) | 385.9 |

### FC(F)(F)C1C=CC(c2ccco2)C=C1

| bond | radicals formed | bond dissociation enthalpy (kJ/mol) |
| --- | --- | --- |
| C-F | [F] (fluorine atom) + F[C](F)C1C=CC(c2ccco2)C=C1 | 534.5 |
| C-C | F[C](F)F + [CH]1C=CC(c2ccco2)C=C1 | 318.6 |
| C-C | FC(F)(F)C1C=C[CH]C=C1 + [c]1ccco1 | 363.9 |
| C-H | FC(F)(F)[C]1C=CC(c2ccco2)C=C1 + [H] (hydrogen atom) | 324.1 |
| C-H | FC(F)(F)C1[C]=CC(c2ccco2)C=C1 + [H] (hydrogen atom) | 465.4 |
| C-H | FC(F)(F)C1C=[C]C(c2ccco2)C=C1 + [H] (hydrogen atom) | 465.2 |
| C-H | FC(F)(F)C1C=C[C](c2ccco2)C=C1 + [H] (hydrogen atom) | 279.1 |
| C-H | FC(F)(F)C1C=CC(c2[c]cco2)C=C1 + [H] (hydrogen atom) | 502.3 |
| C-H | FC(F)(F)C1C=CC(c2c[c]co2)C=C1 + [H] (hydrogen atom) | 501.6 |
| C-H | FC(F)(F)C1C=CC(c2cc[c]o2)C=C1 + [H] (hydrogen atom) | 501.3 |

### FC(F)(F)C1C=CCC=C1

| bond | radicals formed | bond dissociation enthalpy (kJ/mol) |
| --- | --- | --- |
| C-F | [F] (fluorine atom) + F[C](F)C1C=CCC=C1 | 535.3 |
| C-C | F[C](F)F + [CH]1C=CCC=C1 | 317.2 |
| C-H | FC(F)(F)[C]1C=CCC=C1 + [H] (hydrogen atom) | 321.2 |
| C-H | FC(F)(F)C1[C]=CCC=C1 + [H] (hydrogen atom) | 465.8 |
| C-H | FC(F)(F)C1C=[C]CC=C1 + [H] (hydrogen atom) | 461.6 |
| C-H | FC(F)(F)C1C=C[CH]C=C1 + [H] (hydrogen atom) | 320.3 |

### FC(F)(F)OC1C=CC(c2cccs2)C=C1

| bond | radicals formed | bond dissociation enthalpy (kJ/mol) |
| --- | --- | --- |
| C-F | [F] (fluorine atom) + F[C](F)OC1C=CC(c2cccs2)C=C1 | 535.5 |
| C-O | F[C](F)F + [O]C1C=CC(c2cccs2)C=C1 | 439.2 |
| C-O | [O]C(F)(F)F + [CH]1C=CC(c2cccs2)C=C1 | 312.6 |
| C-C | FC(F)(F)OC1C=C[CH]C=C1 + [c]1cccs1 | 349.8 |
| C-H | FC(F)(F)O[C]1C=CC(c2cccs2)C=C1 + [H] (hydrogen atom) | 321.8 |
| C-H | FC(F)(F)OC1[C]=CC(c2cccs2)C=C1 + [H] (hydrogen atom) | 468.3 |
| C-H | FC(F)(F)OC1C=[C]C(c2cccs2)C=C1 + [H] (hydrogen atom) | 465.3 |
| C-H | FC(F)(F)OC1C=C[C](c2cccs2)C=C1 + [H] (hydrogen atom) | 283.6 |
| C-H | FC(F)(F)OC1C=CC(c2[c]ccs2)C=C1 + [H] (hydrogen atom) | 483.3 |
| C-H | FC(F)(F)OC1C=CC(c2c[c]cs2)C=C1 + [H] (hydrogen atom) | 483.0 |
| C-H | FC(F)(F)OC1C=CC(c2cc[c]s2)C=C1 + [H] (hydrogen atom) | 491.9 |